Calculated isomers (gas phase, 298.15 K, machine-learned potential, ±0.009 eV)

**C9H15NO3**

isomer: relative enthalpy (eV)
CC(=O)N[C@H]1CCC(=O)[C@H](CO)C1: 0.127
CC(=O)N[C@H]1CCC(=O)[C@@H](CO)C1: 0.000

**C7H10FN3O3S3**

CO[C@H](c1nc(F)ns1)[C@@]1(C)S[C@@H]1S(N)(=O)=O: 0.163
CO[C@H](c1nc(F)ns1)[C@]1(C)S[C@H]1S(N)(=O)=O: 0.159
CO[C@H](c1nc(F)ns1)[C@@]1(C)S[C@H]1S(N)(=O)=O: 0.149
CO[C@H](c1nc(F)ns1)[C@]1(C)S[C@@H]1S(N)(=O)=O: 0.000

**C7H12ClNO**

NC[C@H]1CC[C@@H](CCl)C1=O: 0.044
NC[C@H]1CC[C@H](CCl)C1=O: 0.000

**C4H6ClNO2S**

CS(=O)(=O)/C=C\C=N/Cl: 0.153
CS(=O)(=O)/C=C\C=N\Cl: 0.071
CS(=O)(=O)/C=C/C=N\Cl: 0.061
CS(=O)(=O)/C=C/C=N/Cl: 0.000